Geometry (calculated, isolated molecules, Å, at the energy minimum):

C=C(/C=C\CO)c1ccncc1, C10H11NO:

23
C10H11NO
C 0.49 1.37 1.28
C 0.15 0.72 0.16
C -1.19 0.85 -0.44
C -2.36 0.84 0.22
C -2.57 0.61 1.68
O -3.70 -0.21 1.92
C 1.11 -0.15 -0.55
C 2.49 0.09 -0.52
C 3.34 -0.78 -1.19
N 2.93 -1.85 -1.87
C 1.62 -2.07 -1.90
C 0.68 -1.26 -1.27
H 1.46 1.23 1.74
H -0.19 2.05 1.76
H -1.22 0.95 -1.52
H -3.27 0.97 -0.35
H -1.67 0.20 2.14
H -2.79 1.55 2.19
H -3.53 -1.06 1.50
H 2.89 0.96 -0.01
H 4.41 -0.60 -1.18
H 1.29 -2.94 -2.46
H -0.37 -1.50 -1.33

Rotational constants (GHz): 2.268, 0.447, 0.403

CC#CCC(=O)N(C)Cc1ccc(Cl)cc1, C13H14ClNO:

30
C13H14ClNO
C -2.97 0.13 1.16
C -1.85 -0.75 1.45
C -0.90 -1.47 1.66
C 0.29 -2.29 1.86
C 1.17 -2.43 0.62
O 1.41 -3.53 0.17
N 1.67 -1.28 0.06
C 2.53 -1.39 -1.10
C 1.46 0.05 0.57
C 0.54 0.91 -0.27
C -0.32 0.36 -1.22
C -1.19 1.16 -1.94
C -1.21 2.53 -1.70
Cl -2.31 3.53 -2.59
C -0.36 3.10 -0.77
C 0.52 2.28 -0.06
H -2.61 1.15 1.00
H -3.49 -0.19 0.26
H -3.68 0.14 1.98
H 0.89 -1.89 2.69
H 0.01 -3.31 2.12
H 2.17 -0.74 -1.90
H 2.54 -2.42 -1.43
H 3.55 -1.09 -0.84
H 2.43 0.54 0.65
H 1.05 -0.00 1.58
H -0.31 -0.71 -1.38
H -1.86 0.73 -2.67
H -0.38 4.17 -0.60
H 1.19 2.73 0.66

Rotational constants (GHz): 0.849, 0.275, 0.239

CCC(=O)N(C)Cc1ccc(C(F)(F)F)cc1, C12H14F3NO:

31
C12H14F3NO
C 2.98 2.86 1.80
C 1.70 2.79 0.99
C 0.81 1.65 1.44
O 1.16 0.87 2.32
N -0.42 1.53 0.85
C -0.81 2.25 -0.34
C -1.26 0.41 1.22
C -1.10 -0.76 0.28
C 0.08 -1.51 0.30
C 0.26 -2.56 -0.59
C -0.75 -2.88 -1.49
C -0.52 -4.03 -2.44
F -0.37 -5.18 -1.78
F 0.59 -3.85 -3.17
F -1.54 -4.19 -3.29
C -1.93 -2.16 -1.52
C -2.10 -1.10 -0.63
H 2.76 3.01 2.86
H 3.55 1.94 1.72
H 3.60 3.68 1.45
H 1.15 3.72 1.06
H 1.93 2.64 -0.07
H -1.86 2.54 -0.25
H -0.22 3.15 -0.47
H -0.71 1.63 -1.24
H -2.30 0.75 1.20
H -0.99 0.12 2.23
H 0.86 -1.25 1.01
H 1.18 -3.14 -0.57
H -2.71 -2.41 -2.22
H -3.02 -0.53 -0.65

Rotational constants (GHz): 1.031, 0.194, 0.182

O=S(=O)(CB(O)OC(F)(F)F)c1ncon1, C4H4BF3N2O5S:

20
C4H4BF3N2O5S
O -1.27 1.67 1.64
S 0.14 1.52 1.42
O 1.08 2.25 2.20
C 0.53 -0.19 1.42
B -0.51 -1.09 0.62
O -1.79 -0.77 0.42
O 0.02 -2.27 0.15
C -0.72 -3.19 -0.53
F -1.73 -3.64 0.20
F -1.21 -2.69 -1.66
F 0.07 -4.21 -0.83
C 0.44 1.95 -0.28
N 1.65 1.71 -0.89
C 1.42 2.19 -2.07
O 0.20 2.70 -2.23
N -0.46 2.52 -1.02
H 1.56 -0.30 1.06
H 0.52 -0.46 2.48
H -2.03 0.08 0.80
H 2.09 2.23 -2.91

Rotational constants (GHz): 0.791, 0.286, 0.247

O=C[C@]1(S)CCC[C@H]1/C=C/O[C@H]1Cc2nc[nH]c2C[C@@H](B(O)O)C1, C16H23BN2O4S:

47
C16H23BN2O4S
O -2.68 -1.66 3.56
C -2.16 -2.64 3.08
C -0.72 -2.70 2.64
S -0.65 -3.57 1.04
C 0.12 -3.52 3.64
C 1.57 -3.11 3.36
C 1.49 -1.71 2.70
C -0.00 -1.34 2.64
C -0.35 -0.41 1.52
C -1.19 0.62 1.69
O -1.60 1.52 0.77
C -1.08 1.38 -0.55
C -2.03 2.14 -1.45
C -1.71 1.98 -2.91
N -2.74 1.86 -3.83
C -2.15 1.76 -4.99
N -0.80 1.81 -4.87
C -0.49 1.95 -3.54
C 0.92 2.07 -3.07
C 1.20 1.35 -1.75
B 2.75 1.34 -1.40
O 3.24 0.87 -0.21
O 3.65 1.77 -2.33
C 0.36 1.90 -0.59
H -2.73 -3.57 2.94
H -1.29 -2.63 0.33
H -0.18 -3.20 4.65
H -0.06 -4.59 3.57
H 2.04 -3.82 2.68
H 2.16 -3.10 4.28
H 1.89 -1.76 1.69
H 2.05 -0.96 3.25
H -0.30 -0.87 3.59
H 0.11 -0.62 0.56
H -1.64 0.81 2.65
H -1.10 0.32 -0.83
H -3.04 1.77 -1.29
H -2.02 3.20 -1.16
H -2.65 1.64 -5.94
H -0.13 1.73 -5.62
H 1.58 1.67 -3.84
H 1.19 3.12 -2.96
H 0.93 0.29 -1.88
H 2.57 0.59 0.41
H 4.55 1.68 -2.01
H 0.33 2.99 -0.63
H 0.81 1.64 0.37

Rotational constants (GHz): 0.326, 0.121, 0.103

C[C@H]1CC[C@H](S(C)(=O)=O)C1, C7H14O2S:

24
C7H14O2S
C -0.11 -0.26 3.09
C -0.24 -0.35 1.58
C -1.45 0.38 1.00
C -1.16 0.42 -0.50
C 0.38 0.56 -0.59
S 1.11 -0.59 -1.73
C 0.39 -0.18 -3.29
O 2.52 -0.31 -1.81
O 0.68 -1.92 -1.37
C 0.93 0.28 0.83
H 0.79 -0.77 3.44
H -0.97 -0.71 3.59
H -0.05 0.78 3.41
H -0.31 -1.40 1.28
H -1.47 1.40 1.41
H -2.40 -0.10 1.24
H -1.67 1.22 -1.02
H -1.46 -0.53 -0.94
H 0.69 1.54 -0.95
H 0.84 -0.86 -4.00
H -0.69 -0.33 -3.24
H 0.64 0.85 -3.53
H 1.19 1.23 1.29
H 1.82 -0.34 0.81

Rotational constants (GHz): 2.336, 0.761, 0.683